# Vibrations, computed (isolated molecules, harmonic)

## C[S@@](=O)C[C@H](Cl)CCl, C4H8Cl2OS

Vibrational wavenumbers, cm⁻¹: 44, 70, 106, 137, 175, 215, 248, 304, 324, 358, 415, 439, 689, 699, 726, 772, 893, 901, 948, 981, 1053, 1110, 1120, 1147, 1208, 1268, 1277, 1325, 1334, 1384, 1440, 1455, 1476, 1492, 3042, 3047, 3098, 3110, 3122, 3148, 3160, 3169
Zero-point energy: 3.250 eV
Entropy at 298.15 K (vibrations below 60 cm^-1 counted as 60): 421.1 J/(mol K)
Rotational constants (GHz): 1.418, 0.753, 0.558

## N#Cc1ccc(O)cc1S[C@@H]1CCC[C@@H]2CC[C@@H]2C1, C16H19NOS

Vibrational wavenumbers, cm⁻¹: 13, 29, 45, 87, 99, 128, 137, 165, 183, 198, 238, 258, 263, 285, 292, 367, 384, 385, 403, 414, 441, 446, 466, 478, 523, 523, 600, 618, 659, 705, 715, 732, 747, 758, 800, 844, 847, 872, 876, 884, 912, 925, 931, 963, 976, 986, 998, 1028, 1059, 1073, 1074, 1100, 1114, 1135, 1153, 1168, 1198, 1200, 1219, 1224, 1229, 1239, 1258, 1266, 1269, 1270, 1290, 1299, 1308, 1316, 1336, 1340, 1354, 1371, 1390, 1394, 1398, 1406, 1454, 1483, 1484, 1488, 1492, 1502, 1508, 1522, 1625, 1644, 2274, 3011, 3018, 3019, 3021, 3042, 3051, 3054, 3059, 3063, 3064, 3068, 3069, 3083, 3109, 3125, 3178, 3203, 3220, 3834
Zero-point energy: 8.669 eV
Entropy at 298.15 K (vibrations below 60 cm^-1 counted as 60): 556.8 J/(mol K)
Rotational constants (GHz): 0.749, 0.178, 0.171

## N#Cc1ccc(O)cc1S[C@@H]1CCC[C@@H]2CC[C@H]2C1, C16H19NOS

Vibrational wavenumbers, cm⁻¹: 20, 29, 37, 90, 103, 132, 141, 159, 197, 201, 246, 260, 272, 286, 312, 341, 366, 374, 397, 409, 440, 454, 458, 480, 505, 523, 598, 618, 629, 702, 714, 730, 741, 766, 809, 827, 839, 874, 895, 903, 917, 926, 933, 942, 955, 962, 1014, 1058, 1070, 1073, 1074, 1090, 1132, 1144, 1157, 1165, 1197, 1198, 1213, 1216, 1231, 1240, 1256, 1264, 1269, 1273, 1286, 1305, 1311, 1314, 1330, 1333, 1350, 1373, 1379, 1389, 1398, 1416, 1460, 1486, 1487, 1490, 1495, 1498, 1510, 1521, 1616, 1650, 2274, 3009, 3015, 3017, 3021, 3028, 3033, 3055, 3057, 3059, 3067, 3069, 3075, 3086, 3114, 3126, 3180, 3208, 3211, 3840
Zero-point energy: 8.665 eV
Entropy at 298.15 K (vibrations below 60 cm^-1 counted as 60): 555.8 J/(mol K)
Rotational constants (GHz): 0.696, 0.187, 0.178